**Calculated geometry and vibrations (gas phase, Å, at the energy minimum)**

CCN(C)C[C@]1(O)C[C@H](CO)[C@H]1OC(=O)c1nc[nH]n1, C12H20N4O4

Vibrational wavenumbers, cm⁻¹: 21, 27, 34, 47, 62, 64, 73, 81, 117, 132, 170, 177, 203, 215, 238, 253, 264, 267, 288, 316, 348, 352, 381, 411, 418, 431, 488, 501, 533, 585, 587, 641, 684, 690, 723, 796, 812, 815, 828, 843, 864, 872, 928, 933, 981, 985, 997, 1000, 1034, 1046, 1068, 1076, 1094, 1105, 1109, 1114, 1128, 1155, 1172, 1173, 1183, 1195, 1235, 1239, 1242, 1246, 1265, 1277, 1293, 1306, 1309, 1339, 1350, 1363, 1377, 1379, 1402, 1405, 1430, 1442, 1457, 1459, 1476, 1484, 1494, 1495, 1498, 1505, 1510, 1520, 1523, 1524, 1545, 1797, 2941, 2954, 2957, 2986, 3047, 3047, 3053, 3081, 3082, 3094, 3106, 3120, 3124, 3129, 3136, 3150, 3273, 3637, 3669, 3822
Zero-point energy: 878 kJ/mol
Entropy at 298.15 K (vibrations below 60 cm^-1 counted as 60): 627.4 J/(mol K)
Rotational constants (GHz): 0.414, 0.214, 0.152

40
C12H20N4O4
H 0.17 -0.79 1.44
H 5.16 3.65 -2.00
H -3.32 -0.58 0.36
C 2.38 0.46 -0.32
C 3.45 1.48 -0.51
C 4.68 2.93 -1.36
O 2.29 -0.26 0.64
C 0.48 -0.48 -1.30
H -0.47 0.60 -2.89
N 5.07 2.69 -0.09
N 3.64 2.18 -1.66
H -0.05 -2.40 -3.25
O 1.54 0.46 -1.36
H -0.52 -0.41 3.41
C -1.57 -0.67 3.21
H -3.92 -0.33 1.99
C -0.79 -0.93 0.95
H -3.26 -1.91 1.53
N 4.29 1.75 0.47
O 1.00 -1.01 -4.39
H -1.33 1.25 0.68
H -2.38 1.18 3.95
O -0.86 1.18 -0.17
H -1.68 -1.75 3.40
H -3.50 -0.18 4.10
H -0.98 -1.39 -4.36
C -0.74 -0.20 -0.38
H -2.53 -0.11 -1.75
C -0.16 -1.38 -3.65
H 5.82 3.10 0.44
N -1.83 -0.37 1.81
C -0.44 -0.43 -2.52
H -1.86 -1.75 -1.49
H 1.64 -0.65 -3.78
C -1.63 -0.69 -1.57
C -3.15 -0.82 1.40
H -2.13 -0.05 5.19
C -2.45 0.12 4.16
H -0.94 -2.01 0.78
H 0.87 -1.48 -1.11

CCN(C)C[C@]1(O)C[C@@H](CO)[C@H]1OC(=O)c1nc[nH]n1, C12H20N4O4

Vibrational wavenumbers, cm⁻¹: 24, 39, 48, 56, 57, 69, 78, 87, 143, 168, 174, 193, 210, 223, 248, 256, 272, 279, 295, 317, 360, 410, 414, 430, 446, 490, 498, 509, 577, 586, 602, 652, 685, 690, 736, 804, 812, 814, 829, 836, 851, 874, 912, 941, 976, 982, 991, 999, 1012, 1040, 1048, 1074, 1092, 1095, 1105, 1113, 1123, 1141, 1165, 1175, 1182, 1197, 1235, 1241, 1247, 1256, 1265, 1274, 1298, 1308, 1320, 1344, 1353, 1364, 1383, 1394, 1403, 1418, 1428, 1430, 1455, 1459, 1477, 1478, 1494, 1495, 1499, 1504, 1513, 1513, 1517, 1522, 1551, 1805, 2939, 2957, 2962, 3039, 3047, 3057, 3070, 3085, 3094, 3097, 3102, 3112, 3122, 3123, 3129, 3142, 3274, 3611, 3668, 3796
Zero-point energy: 880 kJ/mol
Entropy at 298.15 K (vibrations below 60 cm^-1 counted as 60): 614.9 J/(mol K)
Rotational constants (GHz): 0.541, 0.203, 0.163

40
C12H20N4O4
H 1.83 -1.29 -3.87
H -1.76 0.26 -2.17
H -2.59 -1.09 -0.13
H 0.34 -2.80 6.00
C 1.14 1.13 -0.76
O -0.09 -0.91 -0.54
N 0.58 -1.48 4.46
H -2.14 -2.99 5.34
C -0.04 -0.10 2.53
H 0.74 -1.06 -1.01
C -2.31 1.04 -0.14
C -1.40 -2.38 4.85
C 3.35 0.62 -1.56
N -0.12 -2.32 5.25
H -2.91 1.94 0.01
H 1.67 1.09 0.19
N -1.59 -1.60 3.81
H 1.03 2.19 -1.04
H 3.14 -0.16 -4.24
C 2.06 -0.26 -4.14
H -0.66 1.95 1.04
C 1.49 0.69 -3.10
C -0.23 0.49 -0.56
H -1.26 1.95 -1.87
C -0.35 -1.08 3.61
O 1.02 0.44 2.38
C -1.02 0.98 0.69
H -3.95 -0.16 -0.76
H 3.62 0.38 -0.53
H 1.76 1.73 -3.36
C -3.19 -0.19 0.02
N 1.92 0.38 -1.74
O -3.88 -0.22 1.25
H 0.40 0.63 -3.13
O -1.13 0.09 1.79
H 3.62 1.66 -1.76
H -3.24 -0.47 1.93
C -1.43 0.97 -1.41
H 1.62 -0.05 -5.11
H 3.92 -0.03 -2.22

CCN(C)Nc1cc(C#Cc2nn[nH]n2)[nH]n1, C9H12N8

Vibrational wavenumbers, cm⁻¹: 18, 28, 32, 54, 58, 97, 123, 150, 174, 214, 241, 276, 284, 305, 375, 388, 416, 444, 460, 493, 502, 507, 558, 599, 672, 676, 726, 730, 764, 770, 809, 820, 834, 886, 993, 1014, 1025, 1045, 1067, 1070, 1096, 1114, 1128, 1166, 1184, 1198, 1201, 1220, 1257, 1281, 1292, 1323, 1327, 1387, 1395, 1421, 1446, 1459, 1478, 1492, 1496, 1498, 1506, 1509, 1519, 1528, 1574, 1621, 2309, 2945, 2955, 3049, 3077, 3087, 3125, 3134, 3141, 3294, 3428, 3657, 3688
Zero-point energy: 596 kJ/mol
Entropy at 298.15 K (vibrations below 60 cm^-1 counted as 60): 541.3 J/(mol K)
Rotational constants (GHz): 1.298, 0.143, 0.136

29
C9H12N8
C -3.35 -1.76 -0.18
N 0.00 -2.22 0.84
N 2.29 1.54 0.41
C -0.80 -1.30 0.24
N 2.46 0.13 0.28
H -7.58 -1.44 -1.15
H 2.25 2.36 -2.18
C -0.00 -0.21 -0.06
H 2.13 2.99 1.90
C 2.30 1.92 1.82
C 1.27 -0.58 0.41
N -5.59 -1.10 -0.81
N -6.56 -3.09 -0.53
H 1.50 1.39 2.34
H 3.26 1.67 2.30
H 3.27 3.27 -0.10
C 3.21 1.99 -1.83
H 4.34 1.87 0.01
H 4.00 2.50 -2.36
C -2.17 -1.55 0.01
N -5.30 -3.24 -0.23
H -0.30 0.70 -0.54
H 3.27 0.93 -2.06
H 3.17 -0.24 0.92
C -4.72 -2.02 -0.40
C 3.35 2.21 -0.33
H -0.26 -3.12 1.19
N -6.70 -1.82 -0.87
N 1.27 -1.79 0.97